Reaction enthalpies from bond strengths, calculated (isolated molecules, 298.15 K, bond dissociation enthalpies in kJ/mol, from a machine-learned potential, ±3 kJ/mol)

O=C(O)c1ccc2nc(CO)[nH]c2c1 + Cl (hydrogen chloride) -> O=C(O)c1ccc2nc(Cl)[nH]c2c1 + CO (methanol); broken C-C in O=C(O)c1ccc2nc(CO)[nH]c2c1 444, Cl-H in Cl (hydrogen chloride) 431; formed C-Cl in O=C(O)c1ccc2nc(Cl)[nH]c2c1 413, C-H in CO (methanol) 402; ΔH 875 - 815 = 60 kJ/mol